Conformers of O=C[C@H](/C=C\CCl)Cc1ccccc1 (calculated, isolated molecules, atoms numbered as in the SMILES, hydrogens last, ±0.4 kJ/mol)

| conformer | shape | relative energy (kJ/mol) |
| --- | --- | --- |
| 1 | O1-C2-C3-C4 121°; C2-C3-C4-C5 133°; C4-C5-C6-Cl7 -93°; C2-C3-C8-C9 -168°; C3-C8-C9-C10 -94° | 0.00 |
| 2 | O1-C2-C3-C4 10°; C2-C3-C4-C5 146°; C4-C5-C6-Cl7 -117°; C2-C3-C8-C9 -166°; C3-C8-C9-C10 -95° | 0.65 |
| 3 | O1-C2-C3-C4 104°; C2-C3-C4-C5 104°; C4-C5-C6-Cl7 -87°; C2-C3-C8-C9 -72°; C3-C8-C9-C10 99° | 4.81 |
| 4 | O1-C2-C3-C4 126°; C2-C3-C4-C5 -59°; C4-C5-C6-Cl7 -112°; C2-C3-C8-C9 -171°; C3-C8-C9-C10 -99° | 5.49 |
| 5 | O1-C2-C3-C4 135°; C2-C3-C4-C5 -48°; C4-C5-C6-Cl7 113°; C2-C3-C8-C9 -172°; C3-C8-C9-C10 79° | 8.69 |